Conformers (computed, isolated molecules, atoms numbered as in the SMILES, hydrogens last, ±0.1 kcal/mol)

**CS(=O)(=O)[C@@H]1CC[C@@](N)(C#N)C[C@](O)(NC(=O)CCl)[C@@]1(F)C(N)=O**

conformer  shape                                                                                                                                                                                                       energy above the lowest (kcal/mol)
1          C1-S2-C5-C6 -164°; C7-C8-N9-H33 52°; C12-C13-O14-H37 -157°; C12-C13-N15-C16 151°; C13-N15-C16-O17 -4°; hydrogen bond O14-H···O17 1.74 Å; hydrogen bond N15-H···N9 2.04 Å; hydrogen bond N23-H···O14 2.11 Å  0.00
2          C1-S2-C5-C6 -122°; C7-C8-N9-H33 65°; C12-C13-O14-H37 -66°; C12-C13-N15-C16 74°; C13-N15-C16-O17 -3°; hydrogen bond O14-H···O17 1.98 Å                                                                       2.63
3          C1-S2-C5-C6 -36°; C7-C8-N9-H33 -178°; C12-C13-O14-H37 -72°; C12-C13-N15-C16 66°; C13-N15-C16-O17 6°; hydrogen bond O14-H···O17 1.95 Å; hydrogen bond N15-H···O4 1.85 Å                                      6.23
4          C1-S2-C5-C6 -36°; C7-C8-N9-H33 -177°; C12-C13-O14-H37 -71°; C12-C13-N15-C16 64°; C13-N15-C16-O17 7°; hydrogen bond O14-H···O17 1.97 Å; hydrogen bond N15-H···O4 1.85 Å                                      6.53
5          C1-S2-C5-C6 60°; C7-C8-N9-H33 62°; C12-C13-O14-H37 -66°; C12-C13-N15-C16 77°; C13-N15-C16-O17 2°; hydrogen bond O14-H···O17 1.90 Å                                                                          6.89

**CS(=O)(=O)[C@@H]1CC[C@@H](O)[C@@H]2CC[C@H]21**

conformer  shape                                                                                                                          energy above the lowest (kcal/mol)
1          C1-S2-C5-C6 -176°; C7-C8-O9-H23 -180°; S2 on C5 equatorial; O9 on C8 equatorial; C11 on C10 equatorial; C12 on C13 equatorial  0.00
2          C1-S2-C5-C6 -63°; C7-C8-O9-H23 178°; S2 on C5 equatorial; O9 on C8 equatorial; C11 on C10 equatorial; C12 on C13 equatorial    0.39
3          C1-S2-C5-C6 -63°; C7-C8-O9-H23 65°; S2 on C5 equatorial; O9 on C8 equatorial; C11 on C10 equatorial; C12 on C13 equatorial     1.18
4          C1-S2-C5-C6 63°; C7-C8-O9-H23 177°; S2 on C5 equatorial; O9 on C8 equatorial; C11 on C10 equatorial; C12 on C13 equatorial     1.20
5          C1-S2-C5-C6 179°; C7-C8-O9-H23 -64°                                                                                            2.92

**CS(=O)(=O)[C@@H]1CC[C@@H](O)[C@H]2CC[C@H]21**

conformer  shape                                 energy above the lowest (kcal/mol)
1          C1-S2-C5-C6 -178°; C7-C8-O9-H23 -59°  0.00
2          C1-S2-C5-C6 -179°; C7-C8-O9-H23 66°   0.25
3          C1-S2-C5-C6 -64°; C7-C8-O9-H23 72°    0.48
4          C1-S2-C5-C6 58°; C7-C8-O9-H23 70°     0.64
5          C1-S2-C5-C6 58°; C7-C8-O9-H23 180°    0.80